Computed tautomeric equilibria (isolated molecules, 298.15 K, ±2 kJ/mol):

tautomer A: tautomer B, ΔH (A to B) (kJ/mol), ΔG (A to B) (kJ/mol)
C=C(O)C1CCN(C(=C)O)C1: CC(=O)C1CCN(C(C)=O)C1, -144.8, -151.2
C=C(O)N1CCC(C(C)=O)C1: CC(=O)C1CCN(C(C)=O)C1, -102.8, -104.9
CC(=O)N1CCC(=C(C)O)C1: CC(=O)C1CCN(C(C)=O)C1, -44.1, -44.3
C=C(O)C1CCN(C(C)=O)C1: CC(=O)C1CCN(C(C)=O)C1, -47.6, -49.5